# Geometry (calculated, gas phase, Å, at the energy minimum)

32
C14H16ClN
C -2.03 -1.12 -2.44
H 1.75 -1.11 -1.64
C 0.14 -2.18 -2.56
H 0.38 2.51 -2.44
H -0.07 -0.69 1.07
C -1.22 -2.17 -2.84
C 1.10 2.09 -1.75
N -0.41 1.84 0.11
H 2.76 3.09 -2.58
H -2.08 0.76 -1.40
C 0.54 1.13 -0.73
H -1.76 -1.35 2.87
H -0.33 -1.50 4.86
H -1.30 1.96 1.98
C -0.10 -0.04 -1.45
H -1.66 0.26 3.54
C -0.77 1.27 1.33
C 2.39 2.41 -1.82
H 1.70 -0.33 2.89
H 3.11 1.99 -1.14
C -0.58 0.01 1.72
Cl -1.92 -3.50 -3.70
C -1.46 -0.06 -1.74
H 1.37 0.74 -0.13
H 2.04 -1.21 4.48
C 0.69 -1.11 -1.86
H -0.20 2.82 0.18
H 0.75 -3.01 -2.88
C 1.32 -0.84 3.76
H -3.09 -1.14 -2.66
C 0.01 -0.99 3.96
C -1.07 -0.51 3.03
SMILES: C=CC/C=C/N[C@H](C=C)c1ccc(Cl)cc1

26
C8H14BNO2
H -1.96 3.12 2.91
H 2.11 1.01 -1.07
H -1.06 1.44 -0.01
O -1.07 -3.83 -2.33
C -1.08 3.00 2.29
H -3.06 -2.85 -3.10
B -1.46 -2.54 -2.07
H 1.73 1.44 2.11
H 1.09 2.54 0.89
C 0.86 1.65 1.48
H 3.76 -0.75 -0.63
O -2.66 -2.14 -2.60
H -2.02 -0.00 -1.46
C -0.35 1.88 2.32
C 0.69 0.45 0.53
C 2.84 -0.68 -0.06
H -0.81 3.83 1.65
H 2.69 -1.43 0.71
H -0.66 1.07 2.97
C -1.07 -0.30 -1.02
H -0.23 -4.05 -1.95
N -0.45 0.70 -0.32
H 0.53 -0.45 1.12
C -0.63 -1.56 -1.23
H 0.33 -1.85 -0.81
C 1.95 0.27 -0.28
SMILES: C=CC[C@H](C=C)N/C=C/B(O)O

26
C8H14BNO2
H -1.55 0.92 -2.52
H -3.57 2.13 -2.05
C -1.46 0.45 -1.54
H 2.39 -1.94 4.04
H -2.61 0.46 0.34
H -1.48 -0.63 -1.71
O 1.89 -2.48 3.43
C 2.03 -0.27 -1.80
H -4.36 1.99 -0.39
C 1.49 -0.23 2.26
C 1.00 0.56 -1.96
B 1.33 -1.74 2.42
H 2.08 0.34 2.97
H -0.02 -0.95 0.24
C -0.09 0.79 -0.94
N 0.10 0.05 0.29
H 1.14 1.57 1.19
H 2.16 -0.84 -0.89
C -3.56 1.70 -1.05
H 2.77 -0.39 -2.57
H 0.58 -3.39 1.71
H -0.10 1.85 -0.68
H 0.90 1.12 -2.88
O 0.59 -2.45 1.50
C 0.94 0.50 1.26
C -2.60 0.87 -0.67
SMILES: C=CC[C@H](C=C)N/C=C\B(O)O